# Calculated enthalpies of isomers (gas phase, 298.15 K, machine-learned potential, ±0.012 eV)

## C14H24F3NO3

isomer: enthalpy above the lowest of these (eV)
- N[C@@]1(CO)CC[C@H](C(=O)CCCO)C[C@H](C(F)(F)F)CC1: 0.000
- N[C@@]1(CO)CC[C@@H](C(=O)CCCO)C[C@@H](C(F)(F)F)CC1: 0.092
- N[C@@]1(CO)CC[C@@H](C(=O)CCCO)C[C@H](C(F)(F)F)CC1: 0.094
- N[C@@]1(CO)CC[C@H](C(=O)CCCO)C[C@@H](C(F)(F)F)CC1: 0.145

## C10H12O2

- C=C[C@H]1C=C[C@@H](C(=O)OC)C=C1: 0.000
- C=C[C@H]1C=C[C@H](C(=O)OC)C=C1: 0.001

## C6H13NS2

- CS[C@@H]1CCC[C@@H](S)N1: 0.000
- CSN1CCC(S)CC1: 0.369
- CSC1CCN(S)CC1: 0.432
- NCSSCC1CCC1: 0.618
- NCCSSCC1CC1: 0.794

## C2H6FP

- C[P@@H]CF: 0.000
- FCCP: 0.007

## C9H13NO4

- COC[C@@H]1C(=O)NC(=O)[C@H]1CC(C)=O: 0.000
- COC[C@@H]1C(=O)NC(=O)[C@@H]1CC(C)=O: 0.028

## C15H20N4O2

- OC[C@@]1(NNC#Cc2cnccn2)C[C@@H]2CCCO[C@@H]2C1: 0.000
- OC[C@@]1(NNC#Cc2cnccn2)C[C@@H]2CCCO[C@H]2C1: 0.049
- OC[C@@]1(NNC#Cc2cnccn2)C[C@H]2CCCO[C@H]2C1: 0.165
- OC[C@@]1(NNC#Cc2cnccn2)C[C@H]2CCCO[C@@H]2C1: 0.255